Calculated conformers of CCO[C@@H]1CCC[C@@H](OC(F)(F)F)[C@H]1C(N)=O (isolated molecules, atoms numbered as in the SMILES, hydrogens last, from a machine-learned potential, ±0.4 kJ/mol):

conformer,shape,relative energy (kJ/mol)
1,C1-C2-O3-C4 -174°; C2-O3-C4-C5 -76°; C7-C8-O9-C10 -122°; C8-O9-C10-F11 -179°; C8-C14-C15-N16 -42°; O3 on C4 axial; O9 on C8 equatorial; C15 on C14 axial; hydrogen bond N16-H···O9 2.01 Å,0.0
2,C1-C2-O3-C4 -83°; C2-O3-C4-C5 -86°; C7-C8-O9-C10 -126°; C8-O9-C10-F11 -179°; C8-C14-C15-N16 -40°; O3 on C4 axial; O9 on C8 equatorial; C15 on C14 axial; hydrogen bond N16-H···O9 2.01 Å,4.3
3,C1-C2-O3-C4 -82°; C2-O3-C4-C5 -88°; C7-C8-O9-C10 -72°; C8-O9-C10-F11 -44°; C8-C14-C15-N16 -43°; O3 on C4 axial; O9 on C8 equatorial; C15 on C14 axial; hydrogen bond N16-H···O9 2.01 Å,8.8